Computed deprotonation enthalpies (gas phase, 298.15 K, from a machine-learned potential, ±2 kJ/mol):

**Nc1ccc(C2C=CC=C2)cc1**

ion formed	atom	deprotonation enthalpy (kJ/mol)
[NH-]c1ccc(C2C=CC=C2)cc1	N	1530

**O=CCCC(=O)CCO**

ion formed	atom	deprotonation enthalpy (kJ/mol)
O=C[CH-]CC(=O)CCO	C	1439
O=CC[CH-]C(=O)CCO	C	1450
O=CCCC(=O)[CH-]CO	C	1472
O=CCCC(=O)CC[O-]	O	1515

**NC(=O)c1cc(O)ccn1**

ion formed	atom	deprotonation enthalpy (kJ/mol)
NC(=O)c1cc([O-])ccn1	O	1398
[NH-]C(=O)c1cc(O)ccn1	N	1509

**C#CCC1OC1c1ccccc1**

ion formed	atom	deprotonation enthalpy (kJ/mol)
[C-]#CCC1OC1c1ccccc1	C	1565

**NC(=O)C1CSC1C(=O)Nc1cnoc1F**

ion formed	atom	deprotonation enthalpy (kJ/mol)
NC(=O)C1CSC1C(=O)[N-]c1cnoc1F	N	1359
[NH-]C(=O)C1CSC1C(=O)Nc1cnoc1F	N	1408
NC(=O)C1CS[C-]1C(=O)Nc1cnoc1F	C	1448
NC(=O)[C-]1CSC1C(=O)Nc1cnoc1F	C	1486

**O=C(O)c1ccc2nc([N+](=O)[O-])[nH]c2c1**

ion formed	atom	deprotonation enthalpy (kJ/mol)
O=C(O)c1ccc2nc([N+](=O)[O-])[n-]c2c1	N	1328
O=C([O-])c1ccc2nc([N+](=O)[O-])[nH]c2c1	O	1383

**O=C(C=CC[N+](=O)[O-])CC(F)(F)F**

ion formed	atom	deprotonation enthalpy (kJ/mol)
O=C(C=C[CH-][N+](=O)[O-])CC(F)(F)F	C	1334
O=C(C=CC[N+](=O)[O-])[CH-]C(F)(F)F	C	1401

**CC(C)(C)CC(=O)N=[N+]=[N-]**

ion formed	atom	deprotonation enthalpy (kJ/mol)
CC(C)(C)[CH-]C(=O)N=[N+]=[N-]	C	1482